**Conformers, computed (gas phase, atoms numbered as in the SMILES, hydrogens last, ±0.004 eV)**

Cc1cccc(C(=O)N[C@H]2CCNC[C@@H](C(C)(C)C)C2)c1

conformer	shape	ΔE (eV)
1	C5-C6-C7-O8 155°; C6-C7-N9-C10 -176°; C7-N9-C10-C11 161°; C14-C15-C16-C17 173°	0.000
2	C5-C6-C7-O8 20°; C6-C7-N9-C10 176°; C7-N9-C10-C11 164°; C14-C15-C16-C17 -69°	0.007
3	C5-C6-C7-O8 -24°; C6-C7-N9-C10 -177°; C7-N9-C10-C11 159°; C14-C15-C16-C17 76°	0.026
4	C5-C6-C7-O8 -154°; C6-C7-N9-C10 179°; C7-N9-C10-C11 77°; C14-C15-C16-C17 -68°	0.027
5	C5-C6-C7-O8 23°; C6-C7-N9-C10 176°; C7-N9-C10-C11 76°; C14-C15-C16-C17 172°	0.032

Cc1cccc(C(=O)Nc2ccc(CN)c(CCO)c2)c1

conformer	shape	ΔE (eV)
1	C5-C6-C7-O8 -152°; C6-C7-N9-C10 179°; C7-N9-C10-C11 15°; C12-C13-C14-N15 108°; C13-C14-N15-H33 -58°	0.000
2	C5-C6-C7-O8 26°; C6-C7-N9-C10 180°; C7-N9-C10-C11 -165°; C12-C13-C14-N15 115°; C13-C14-N15-H33 -176°	0.047
3	C5-C6-C7-O8 29°; C6-C7-N9-C10 179°; C7-N9-C10-C11 -165°; C12-C13-C14-N15 -113°; C13-C14-N15-H33 58°	0.050
4	C5-C6-C7-O8 -27°; C6-C7-N9-C10 -179°; C7-N9-C10-C11 167°; C12-C13-C14-N15 49°; C13-C14-N15-H33 -178°	0.065
5	C5-C6-C7-O8 154°; C6-C7-N9-C10 -178°; C7-N9-C10-C11 -8°; C12-C13-C14-N15 112°; C13-C14-N15-H33 -59°	0.074

Cc1cccc(C(=O)Nc2ccncn2)c1

conformer	shape	ΔE (eV)
1	C5-C6-C7-O8 -157°; C6-C7-N9-C10 -179°; C7-N9-C10-C11 4°	0.000
2	C5-C6-C7-O8 -25°; C6-C7-N9-C10 179°; C7-N9-C10-C11 -6°	0.005
3	C5-C6-C7-O8 -41°; C6-C7-N9-C10 -31°; C7-N9-C10-C11 -8°	0.233
4	C5-C6-C7-O8 135°; C6-C7-N9-C10 -31°; C7-N9-C10-C11 -7°	0.234

Cc1cccc(C(=O)Oc2nn[nH]n2)c1S(C)(=O)=O

conformer	shape	ΔE (eV)
1	C5-C6-C7-O8 -112°; C6-C7-O9-C10 -173°; C7-O9-C10-N11 89°; C6-C15-S16-C17 -91°	0.000
2	C5-C6-C7-O8 -114°; C6-C7-O9-C10 -170°; C7-O9-C10-N11 85°; C6-C15-S16-C17 -91°	0.000
3	C5-C6-C7-O8 -113°; C6-C7-O9-C10 -173°; C7-O9-C10-N11 -97°; C6-C15-S16-C17 -91°	0.034

Cc1cccc(C(=O)c2ccccc2)c1

conformer	shape	ΔE (eV)
1	C5-C6-C7-O8 148°; C6-C7-C9-C10 -32°	0.000
2	C5-C6-C7-O8 30°; C6-C7-C9-C10 -151°	0.004

Cc1cccc(C(=O)c2cocc2B(O)O[Si](C)(C)C)c1C(F)F

conformer	shape	ΔE (eV)
1	C5-C6-C7-O8 126°; C6-C7-C9-C10 -12°; C12-C13-B14-O15 -174°; C13-B14-O15-H33 0°; C13-B14-O16-Si17 -178°; hydrogen bond O15-H···O8 1.78 Å	0.000
2	C5-C6-C7-O8 -60°; C6-C7-C9-C10 -6°; C12-C13-B14-O15 -175°; C13-B14-O15-H33 0°; C13-B14-O16-Si17 -180°; hydrogen bond O15-H···O8 1.79 Å	0.012
3	C5-C6-C7-O8 -128°; C6-C7-C9-C10 8°; C12-C13-B14-O15 -79°; C13-B14-O15-H33 -3°; C13-B14-O16-Si17 21°	0.353
4	C5-C6-C7-O8 -124°; C6-C7-C9-C10 -2°; C12-C13-B14-O15 -78°; C13-B14-O15-H33 -4°; C13-B14-O16-Si17 157°	0.363
5	C5-C6-C7-O8 53°; C6-C7-C9-C10 -160°; C12-C13-B14-O15 69°; C13-B14-O15-H33 11°; C13-B14-O16-Si17 22°	0.386